## Reaction energies, computed (isolated molecules, 298.15 K, ±0.03 eV)

reaction	type	heat of reaction (eV)
CC(C)(C)C1CCNC(=O)C1 + methane (C) = isobutane (CC(C)C) + CC1CCNC(=O)C1	exchange of groups with methane	0.106
CC(C)(C)C1CCNC(=O)C1 + chlorine (ClCl) = CC(C)(CCl)C1CCNC(=O)C1 + hydrogen chloride (Cl)	chlorination of a saturated carbon	-1.247
COCCC(C)C(C)(C)C + chlorine (ClCl) = CC(CCOCCl)C(C)(C)C + hydrogen chloride (Cl)	chlorination of a saturated carbon	-1.397
COCCC(C)C(C)(C)C + methane (C) = ethane (CC) + COCCC(C)C(C)C	exchange of groups with methane	0.152